Conformers (calculated, isolated molecules, atoms numbered as in the SMILES, hydrogens last, ±0.4 kJ/mol)

**O=C(c1nnon1)[C@@H](F)OCC(F)(F)F**

conformer  shape                                                                                              relative energy (kJ/mol)
1          O1-C2-C3-N4 5°; O1-C2-C8-F9 120°; C2-C8-O10-C11 170°; C8-O10-C11-C12 -96°; O10-C11-C12-F13 -178°   0.0
2          O1-C2-C3-N4 0°; O1-C2-C8-F9 121°; C2-C8-O10-C11 173°; C8-O10-C11-C12 -164°; O10-C11-C12-F13 61°    1.4
3          O1-C2-C3-N4 163°; O1-C2-C8-F9 -2°; C2-C8-O10-C11 169°; C8-O10-C11-C12 -168°; O10-C11-C12-F13 -60°  3.2
4          O1-C2-C3-N4 -6°; O1-C2-C8-F9 -27°; C2-C8-O10-C11 -66°; C8-O10-C11-C12 169°; O10-C11-C12-F13 59°    4.7
5          O1-C2-C3-N4 11°; O1-C2-C8-F9 -119°; C2-C8-O10-C11 -68°; C8-O10-C11-C12 175°; O10-C11-C12-F13 -61°  5.2

18
O=C(c1nnon1)[C@@H](F)OCC(F)(F)F conformer 1, 0.0 kJ/mol
O 1.7368 0.1293 2.0799
C 0.7181 0.4277 1.5146
C 0.2026 1.8218 1.5416
N 0.8995 2.8639 2.1271
N 0.2123 3.8952 1.9952
O -0.9755 3.5362 1.3079
N -0.9308 2.2242 1.0447
C -0.0891 -0.6133 0.7451
F -1.3460 -0.7024 1.3015
O -0.1740 -0.1822 -0.5566
C -0.7028 -1.1297 -1.4639
C 0.4125 -1.8781 -2.1606
F -0.1070 -2.7402 -3.0370
F 1.2260 -1.0577 -2.8173
F 1.1546 -2.5727 -1.2907
H 0.3875 -1.5872 0.8520
H -1.2700 -0.5870 -2.2146
H -1.3547 -1.8479 -0.9690

18
O=C(c1nnon1)[C@@H](F)OCC(F)(F)F conformer 2, 1.4 kJ/mol
O -1.3015 1.5921 2.1083
C -1.2196 0.9999 1.0645
C -1.7071 1.5987 -0.2045
N -2.2712 2.8601 -0.2687
N -2.5843 3.0702 -1.4567
O -2.2224 1.9215 -2.2069
N -1.6762 1.0280 -1.3738
C -0.6138 -0.3990 1.0017
F -1.5490 -1.2679 0.4838
O 0.4907 -0.3367 0.1969
C 1.2384 -1.5355 0.1657
C 2.5904 -1.2096 -0.4228
F 3.2473 -0.3194 0.3175
F 3.3231 -2.3257 -0.4739
F 2.4903 -0.7234 -1.6559
H -0.3832 -0.7367 2.0142
H 0.7557 -2.2839 -0.4604
H 1.3922 -1.9327 1.1710

18
O=C(c1nnon1)[C@@H](F)OCC(F)(F)F conformer 3, 3.2 kJ/mol
O 1.3065 -2.6986 0.9897
C 1.0038 -1.5429 0.9001
C 0.4431 -0.7658 2.0412
N 0.4133 0.6141 2.0778
N -0.1021 0.9495 3.1678
O -0.4279 -0.2258 3.8616
N -0.0634 -1.2850 3.1207
C 1.1549 -0.7334 -0.3905
F 1.7138 -1.5169 -1.3512
O -0.1170 -0.3474 -0.7391
C -0.1568 0.6217 -1.7657
C -1.5679 1.1560 -1.8258
F -2.4490 0.1981 -2.0976
F -1.9258 1.7289 -0.6789
F -1.6450 2.0770 -2.7905
H 1.8140 0.1288 -0.2430
H 0.0929 0.1865 -2.7324
H 0.5126 1.4553 -1.5442

18
O=C(c1nnon1)[C@@H](F)OCC(F)(F)F conformer 4, 4.7 kJ/mol
O 2.1894 0.5932 -0.2669
C 1.3357 -0.1582 -0.6578
C 0.7508 -0.0299 -2.0177
N 1.0238 1.0076 -2.8897
N 0.3841 0.7930 -3.9379
O -0.3334 -0.4203 -3.7668
N -0.0683 -0.8928 -2.5442
C 0.7185 -1.2577 0.2198
F 1.6348 -1.6124 1.1618
O -0.4451 -0.7981 0.8033
C -0.2716 0.2489 1.7443
C -1.6468 0.7915 2.0463
F -2.4552 -0.1420 2.5399
F -1.5419 1.7687 2.9508
F -2.2252 1.2993 0.9581
H 0.4443 -2.1329 -0.3642
H 0.3365 1.0661 1.3547
H 0.1695 -0.1241 2.6664

**Cc1c(CO)cnc2nnc(OCc3ccc(C(F)F)cc3)nc12**

conformer  shape                                                                                                 relative energy (kJ/mol)
1          C2-C3-C4-O5 65°; C3-C4-O5-H30 60°; N10-C11-O12-C13 -176°; C11-O12-C13-C14 69°; O12-C13-C14-C15 43°    0.0
2          C2-C3-C4-O5 62°; C3-C4-O5-H30 61°; N10-C11-O12-C13 -176°; C11-O12-C13-C14 70°; O12-C13-C14-C15 41°    0.5
3          C2-C3-C4-O5 67°; C3-C4-O5-H30 59°; N10-C11-O12-C13 -176°; C11-O12-C13-C14 72°; O12-C13-C14-C15 50°    0.9
4          C2-C3-C4-O5 70°; C3-C4-O5-H30 177°; N10-C11-O12-C13 177°; C11-O12-C13-C14 -71°; O12-C13-C14-C15 133°  3.5
5          C2-C3-C4-O5 76°; C3-C4-O5-H30 177°; N10-C11-O12-C13 9°; C11-O12-C13-C14 73°; O12-C13-C14-C15 60°      8.1

**CC(=O)Nc1cc(Br)nc(O)c1C#Cn1c(CCO)ccc1NO**

conformer  shape                                                                                                                              relative energy (kJ/mol)
1          C1-C2-N4-C5 -171°; C2-N4-C5-C6 0°; N9-C10-O11-H30 -1°; N15-C16-C17-C18 -76°; C16-C17-C18-O19 75°; hydrogen bond N4-H···O19 2.30 Å  0.0
2          C1-C2-N4-C5 175°; C2-N4-C5-C6 2°; N9-C10-O11-H30 -1°; N15-C16-C17-C18 74°; C16-C17-C18-O19 178°                                    6.3
3          C1-C2-N4-C5 174°; C2-N4-C5-C6 0°; N9-C10-O11-H30 1°; N15-C16-C17-C18 158°; C16-C17-C18-O19 -65°                                    8.1
4          C1-C2-N4-C5 -179°; C2-N4-C5-C6 2°; N9-C10-O11-H30 0°; N15-C16-C17-C18 74°; C16-C17-C18-O19 68°                                     9.0
5          C1-C2-N4-C5 -22°; C2-N4-C5-C6 134°; N9-C10-O11-H30 0°; N15-C16-C17-C18 78°; C16-C17-C18-O19 62°; hydrogen bond O24-H···O3 1.87 Å   10.6

**C[C@@H](CN)OC(=O)[C@H](C[C@H](C)[C@H]1CC[C@@](Cl)(Br)[C@H]1C)c1cc[nH]n1**

conformer  shape                                                                                     relative energy (kJ/mol)
1          C1-C2-C3-N4 -70°; C2-C3-N4-H31 167°; C1-C2-O5-C6 155°; C2-O5-C6-O7 2°; O5-C6-C8-C9 -142°  0.0
2          C1-C2-C3-N4 -69°; C2-C3-N4-H31 -60°; C1-C2-O5-C6 153°; C2-O5-C6-O7 2°; O5-C6-C8-C9 -141°  4.8
3          C1-C2-C3-N4 -66°; C2-C3-N4-H31 -58°; C1-C2-O5-C6 83°; C2-O5-C6-O7 3°; O5-C6-C8-C9 -155°   10.7
4          C1-C2-C3-N4 174°; C2-C3-N4-H31 67°; C1-C2-O5-C6 -72°; C2-O5-C6-O7 9°; O5-C6-C8-C9 -132°   13.2
5          C1-C2-C3-N4 -66°; C2-C3-N4-H31 -58°; C1-C2-O5-C6 81°; C2-O5-C6-O7 3°; O5-C6-C8-C9 -139°   13.8